Computed enthalpies of homolysis (gas phase, 298.15 K, ±0.02 eV)

NC(Cc1ncns1)c1nnc(Nc2ncsn2)s1:

bond,radicals formed,enthalpy of homolysis (eV)
C-N,[NH2] (amino radical) + [CH](Cc1ncns1)c1nnc(Nc2ncsn2)s1,3.285
C-C,N[CH]c1nnc(Nc2ncsn2)s1 + [CH2]c1ncns1,2.573
C-C,[CH2]C(N)c1nnc(Nc2ncsn2)s1 + [c]1ncns1,4.666
C-C,N[CH]Cc1ncns1 + [c]1nnc(Nc2ncsn2)s1,4.272
C-N,NC(Cc1ncns1)c1nn[c]s1 + [NH]c1ncsn1,4.303
C-N,[NH]c1nnc(C(N)Cc2ncns2)s1 + [c]1ncsn1,4.171
N-H,[NH]C(Cc1ncns1)c1nnc(Nc2ncsn2)s1 + [H] (hydrogen atom),4.383
C-H,N[C](Cc1ncns1)c1nnc(Nc2ncsn2)s1 + [H] (hydrogen atom),3.417
C-H,NC([CH]c1ncns1)c1nnc(Nc2ncsn2)s1 + [H] (hydrogen atom),3.847
C-H,NC(Cc1n[c]ns1)c1nnc(Nc2ncsn2)s1 + [H] (hydrogen atom),4.911
N-H,NC(Cc1ncns1)c1nnc([N]c2ncsn2)s1 + [H] (hydrogen atom),3.972
C-H,NC(Cc1ncns1)c1nnc(Nc2n[c]sn2)s1 + [H] (hydrogen atom),4.922

CCC1CCC(c2ccc(OC)cc2)C1=O:

bond,radicals formed,enthalpy of homolysis (eV)
C-C,[CH3] (methyl radical) + [CH2]C1CCC(c2ccc(OC)cc2)C1=O,3.888
C-C,[CH2]C (ethyl radical) + COc1ccc(C2CC[CH]C2=O)cc1,3.499
C-C,CCC1CC[CH]C1=O + COc1cc[c]cc1,4.090
C-O,CCC1CCC(c2cc[c]cc2)C1=O + C[O] (methoxy radical),4.420
C-O,CCC1CCC(c2ccc([O])cc2)C1=O + [CH3] (methyl radical),2.772
C-H,[CH2]CC1CCC(c2ccc(OC)cc2)C1=O + [H] (hydrogen atom),4.404
C-H,C[CH]C1CCC(c2ccc(OC)cc2)C1=O + [H] (hydrogen atom),4.235
C-H,CC[C]1CCC(c2ccc(OC)cc2)C1=O + [H] (hydrogen atom),3.801
C-H,CCC1[CH]CC(c2ccc(OC)cc2)C1=O + [H] (hydrogen atom),4.277
C-H,CCC1C[CH]C(c2ccc(OC)cc2)C1=O + [H] (hydrogen atom),4.258
C-H,CCC1CC[C](c2ccc(OC)cc2)C1=O + [H] (hydrogen atom),3.376
C-H,CCC1CCC(c2[c]cc(OC)cc2)C1=O + [H] (hydrogen atom),4.837
C-H,CCC1CCC(c2c[c]c(OC)cc2)C1=O + [H] (hydrogen atom),4.892
C-H,[CH2]Oc1ccc(C2CCC(CC)C2=O)cc1 + [H] (hydrogen atom),4.232

CCc1c[nH]c(Br)n1:

bond,radicals formed,enthalpy of homolysis (eV)
C-C,[CH3] (methyl radical) + [CH2]c1c[nH]c(Br)n1,3.423
C-C,[CH2]C (ethyl radical) + Brc1n[c]c[nH]1,4.742
C-Br,CCc1c[nH][c]n1 + [Br] (bromine atom),3.636
C-H,[CH2]Cc1c[nH]c(Br)n1 + [H] (hydrogen atom),4.425
C-H,C[CH]c1c[nH]c(Br)n1 + [H] (hydrogen atom),3.833
C-H,CCc1[c][nH]c(Br)n1 + [H] (hydrogen atom),5.221
N-H,CCC1=C[N]C(Br)=N1 + [H] (hydrogen atom),3.939

CC1COC(F)C1:

bond,radicals formed,enthalpy of homolysis (eV)
C-C,[CH3] (methyl radical) + FC1C[CH]CO1,3.830
C-F,CC1C[CH]OC1 + [F] (fluorine atom),5.104
C-H,[CH2]C1COC(F)C1 + [H] (hydrogen atom),4.401
C-H,C[C]1COC(F)C1 + [H] (hydrogen atom),4.198
C-H,CC1[CH]OC(F)C1 + [H] (hydrogen atom),4.157
C-H,CC1CO[C](F)C1 + [H] (hydrogen atom),4.348
C-H,CC1[CH]C(F)OC1 + [H] (hydrogen atom),4.337

C=CC=C[N+](=O)[O-]:

bond,radicals formed,enthalpy of homolysis (eV)
C-C,[CH]=C (vinyl radical) + [CH]=C[N+](=O)[O-],5.169
C-H,[CH]=CC=C[N+](=O)[O-] + [H] (hydrogen atom),4.872
C-H,C=[C]C=C[N+](=O)[O-] + [H] (hydrogen atom),4.311
C-H,C=C[C]=C[N+](=O)[O-] + [H] (hydrogen atom),4.531
C-H,C=CC=[C][N+](=O)[O-] + [H] (hydrogen atom),5.084
C-N,[CH]=CC=C + O=[N+][O-],3.144

O=P(O)(O)Oc1cccc(C2CO2)c1:

bond,radicals formed,enthalpy of homolysis (eV)
O-P,O=[P](O)Oc1cccc(C2CO2)c1 + [OH] (hydroxyl radical),5.417
O-P,O=[P](O)O + [O]c1cccc(C2CO2)c1,3.971
C-O,[O]P(=O)(O)O + [c]1cccc(C2CO2)c1,4.625
C-C,O=P(O)(O)Oc1c[c]ccc1 + [CH]1CO1,4.774
O-H,[O]P(=O)(O)Oc1cccc(C2CO2)c1 + [H] (hydrogen atom),5.053
C-H,O=P(O)(O)Oc1[c]ccc(C2CO2)c1 + [H] (hydrogen atom),5.007
C-H,O=P(O)(O)Oc1c[c]cc(C2CO2)c1 + [H] (hydrogen atom),4.901
C-H,O=P(O)(O)Oc1cc[c]c(C2CO2)c1 + [H] (hydrogen atom),4.931
C-H,O=P(O)(O)Oc1cccc([C]2CO2)c1 + [H] (hydrogen atom),4.208
C-H,O=P(O)(O)Oc1cccc(C2[CH]O2)c1 + [H] (hydrogen atom),4.492
C-H,O=P(O)(O)Oc1[c]c(C2CO2)ccc1 + [H] (hydrogen atom),5.000